Geometry (calculated, isolated molecules, Å, at the energy minimum)

25
C7H14N2O2
H 1.508 -2.050 0.546
C 0.992 1.645 -2.185
H 1.815 -0.459 1.245
O -0.956 2.327 -0.501
H -0.867 1.791 -2.950
H 0.831 -1.111 -1.569
O -0.322 -1.536 2.284
H -0.900 -1.461 0.315
H 1.015 2.698 -1.925
H -0.037 0.501 -3.530
C 1.309 -0.436 -0.848
N 0.042 1.470 -3.256
H -0.127 1.027 1.883
H -1.584 -2.280 3.669
H 2.361 -0.363 -1.126
C 1.182 -1.011 0.547
C -1.642 -1.687 2.761
C -0.658 0.547 1.057
H -2.105 -0.727 2.995
H 1.980 1.343 -2.530
C -0.250 -0.918 1.017
C -0.325 1.323 -0.202
N 0.728 0.895 -0.955
H -2.265 -2.211 2.030
H -1.723 0.683 1.227
SMILES: CO[C@@H]1CCN(CN)C(=O)C1